Enthalpies of isomers, calculated (isolated molecules, 298.15 K)

**C7H12N2O2 (±0.9 kJ/mol)**

isomer	relative enthalpy (kJ/mol)
NCCC(=O)/C=C\CC(N)=O	0
NCCC(=O)/C=C/CC(N)=O	7

**C13H13FO (±1 kJ/mol)**

isomer	relative enthalpy (kJ/mol)
C=C(C)/C=C\C(=O)Cc1ccc(F)cc1	24
C=C(C)/C=C/C(=O)Cc1ccc(F)cc1	0

**C12H19BrSi (±3 kJ/mol)**

isomer	relative enthalpy (kJ/mol)
Cc1ccc(C[C@H](Br)[Si](C)(C)C)cc1	0
C[Si](C)(C)C[C@H](Br)Cc1ccccc1	5
C[Si](C)(C)[C@H](Br)CCc1ccccc1	5

**C9H16ClNO (±0.9 kJ/mol)**

isomer	relative enthalpy (kJ/mol)
ClCO[C@H]1C[C@H]2CCC[C@@H]2CN1	4
ClCO[C@H]1C[C@H]2CCC[C@H]2CN1	9
ClCO[C@H]1C[C@@H]2CCC[C@@H]2CN1	4
ClCO[C@H]1C[C@@H]2CCC[C@H]2CN1	0

**C12H18O (±1 kJ/mol)**

isomer	relative enthalpy (kJ/mol)
OCC[C@@H]1C=C[C@@H](C2CCC2)C=C1	5
OCC[C@@H]1C=C[C@H](C2CCC2)C=C1	0

**C11H10O2 (±1 kJ/mol)**

isomer	relative enthalpy (kJ/mol)
C=C/C=C/C(=O)Oc1ccccc1	0
C=C/C=C\C(=O)Oc1ccccc1	6

**C5H6ClN (±1.4 kJ/mol)**

isomer	relative enthalpy (kJ/mol)
C=CC[C@H](Cl)C#N	39
C=C/N=C/C=C/Cl	94
CC#C/C=N\CCl	163
C#C/C=N/CCCl	175
C/C(C#N)=C/CCl	5
C/C(=C\Cl)CC#N	8
C/C(=C\C#N)CCl	0
N#C/C=C\CCCl	11
C#CC/C=N/CCl	178
C#CC/N=C/CCl	185
CC#CC/N=C\Cl	157
N#CC/C=C/CCl	19

**C5H6F3N (±1.7 kJ/mol)**

isomer	relative enthalpy (kJ/mol)
C/N=C/C=C/C(F)(F)F	28
C=C[C@H]1N[C@@H]1C(F)(F)F	84
NCC1=C[C@H]1C(F)(F)F	154
C/C=C/C=N/C(F)(F)F	0
NCC=C=CC(F)(F)F	97